Proton affinity by substituent, computed (isolated molecules, 298.15 K, ±2 kJ/mol)

substituent	molecule	product	proton affinity (kJ/mol)
tert-butyl	CC(C)(C)c1c[nH]c(CO)n1	CC(C)(C)c1c[nH]c(CO)[nH+]1	982
carboxy	O=C(O)c1c[nH]c(CO)n1	O=C(O)c1c[nH]c(CO)[nH+]1	941
methylsulfonyl	CS(=O)(=O)c1c[nH]c(CO)n1	CS(=O)(=O)c1c[nH]c(CO)[nH+]1	922
carbamoyl	NC(=O)c1c[nH]c(CO)n1	NC(=O)c1c[nH]c(CO)[nH+]1	944
aminomethyl	NCc1c[nH]c(CO)n1	NCc1c[nH]c(CO)[nH+]1	992
phenyl	OCc1nc(-c2ccccc2)c[nH]1	OCc1[nH]cc(-c2ccccc2)[nH+]1	971
benzyl	OCc1nc(Cc2ccccc2)c[nH]1	OCc1[nH]cc(Cc2ccccc2)[nH+]1	987
vinyl	C=Cc1c[nH]c(CO)n1	C=Cc1c[nH]c(CO)[nH+]1	966
methoxy	COc1c[nH]c(CO)n1	COc1c[nH]c(CO)[nH+]1	967
nitro	O=[N+]([O-])c1c[nH]c(CO)n1	O=[N+]([O-])c1c[nH]c(CO)[nH+]1	896
acetamido	CC(=O)Nc1c[nH]c(CO)n1	CC(=O)Nc1c[nH]c(CO)[nH+]1	973
fluoro	OCc1nc(F)c[nH]1	OCc1[nH]cc(F)[nH+]1	919
ethynyl	C#Cc1c[nH]c(CO)n1	C#Cc1c[nH]c(CO)[nH+]1	955
ethyl	CCc1c[nH]c(CO)n1	CCc1c[nH]c(CO)[nH+]1	978
hydroxy	OCc1nc(O)c[nH]1	OCc1[nH]cc(O)[nH+]1	946
mercapto	OCc1nc(S)c[nH]1	OCc1[nH]cc(S)[nH+]1	955
bromo	OCc1nc(Br)c[nH]1	OCc1[nH]cc(Br)[nH+]1	938
methylthio	CSc1c[nH]c(CO)n1	CSc1c[nH]c(CO)[nH+]1	964
chloro	OCc1nc(Cl)c[nH]1	OCc1[nH]cc(Cl)[nH+]1	934
hydroxymethyl	OCc1c[nH]c(CO)n1	OCc1c[nH]c(CO)[nH+]1	975
methyl	Cc1c[nH]c(CO)n1	Cc1c[nH]c(CO)[nH+]1	976
cyclopropyl	OCc1nc(C2CC2)c[nH]1	OCc1[nH]cc(C2CC2)[nH+]1	975
trifluoromethyl	OCc1nc(C(F)(F)F)c[nH]1	OCc1[nH]cc(C(F)(F)F)[nH+]1	914
H	OCc1ncc[nH]1	OCc1[nH]cc[nH+]1	962
acetoxy	CC(=O)Oc1c[nH]c(CO)n1	CC(=O)Oc1c[nH]c(CO)[nH+]1	960
amino	Nc1c[nH]c(CO)n1	Nc1c[nH]c(CO)[nH+]1	969
dimethylamino	CN(C)c1c[nH]c(CO)n1	CN(C)c1c[nH]c(CO)[nH+]1	978
cyano	N#Cc1c[nH]c(CO)n1	N#Cc1c[nH]c(CO)[nH+]1	900
formyl	O=Cc1c[nH]c(CO)n1	O=Cc1c[nH]c(CO)[nH+]1	937
isopropyl	CC(C)c1c[nH]c(CO)n1	CC(C)c1c[nH]c(CO)[nH+]1	980
acetyl	CC(=O)c1c[nH]c(CO)n1	CC(=O)c1c[nH]c(CO)[nH+]1	952
methoxycarbonyl	COC(=O)c1c[nH]c(CO)n1	COC(=O)c1c[nH]c(CO)[nH+]1	962